Geometry and vibrations of CC(=O)N1CCC[C@H](/C=N\OB(O)O)CC1, C9H17BN2O4, computed (gas phase, Å, at the energy minimum):

Harmonic vibrations (cm^-1): 24, 36, 52, 60, 99, 125, 144, 174, 200, 213, 231, 253, 288, 305, 361, 385, 410, 432, 468, 490, 497, 530, 534, 578, 600, 610, 643, 685, 689, 720, 819, 849, 880, 887, 901, 926, 938, 978, 990, 1006, 1037, 1038, 1057, 1066, 1074, 1093, 1113, 1118, 1152, 1217, 1243, 1248, 1278, 1300, 1305, 1323, 1346, 1354, 1380, 1386, 1392, 1401, 1409, 1412, 1432, 1466, 1483, 1487, 1489, 1493, 1496, 1499, 1508, 1520, 1691, 1714, 3010, 3012, 3040, 3042, 3048, 3049, 3055, 3062, 3095, 3102, 3120, 3124, 3142, 3161, 3172, 3802, 3892
Zero-point energy: 7.560 eV
Entropy at 298.15 K (vibrations below 60 cm^-1 counted as 60): 533.5 J/(mol K)
Rotational constants (GHz): 0.822, 0.307, 0.248

33
C9H17BN2O4
B 0.715 -1.147 -3.686
O -2.346 -0.932 2.681
O 1.762 -1.329 -4.526
H 1.179 0.253 3.631
H 2.312 1.088 1.673
H -2.491 -1.302 -0.361
H 3.353 0.071 -0.534
H -0.622 -1.656 -4.978
H -0.172 2.016 2.349
H 2.480 -0.656 1.712
C -0.491 0.984 2.502
C 1.206 0.082 0.142
H -1.542 0.614 -0.686
H -1.107 0.945 3.397
C -1.081 1.220 0.087
O 0.860 -0.719 -2.373
C 0.704 0.050 2.669
C 1.757 0.150 1.569
C -2.232 -0.403 1.584
H 0.494 1.554 -1.294
H -1.543 2.212 0.051
H 2.580 -1.120 -4.064
C 2.327 -0.115 -0.832
H 0.543 -0.781 0.042
C 0.407 1.347 -0.228
H -3.805 -1.557 0.798
H 0.310 -0.966 2.720
N -1.324 0.593 1.373
N 2.213 -0.500 -2.044
C -3.092 -0.834 0.419
H -3.624 0.005 -0.027
H 0.840 2.201 0.298
O -0.570 -1.366 -4.067